Conformers (calculated, gas phase, atoms numbered as in the SMILES, hydrogens last, ±0.1 kcal/mol)

CCOCC(C)(C)[C@H]1C[C@@]2(C=O)CCCC[C@H]12

conformer: shape | energy above the lowest (kcal/mol)
1: C1-C2-O3-C4 179°; C2-O3-C4-C5 180°; O3-C4-C5-C6 61°; C4-C5-C8-C9 73°; C9-C10-C11-O12 -85°; C9 on C10 equatorial; C11 on C10 axial; C8 on C17 equatorial | 0.00
2: C1-C2-O3-C4 -180°; C2-O3-C4-C5 -178°; O3-C4-C5-C6 -60°; C4-C5-C8-C9 -174°; C9-C10-C11-O12 -86°; C9 on C10 equatorial; C11 on C10 axial; C8 on C17 equatorial | 0.30
3: C1-C2-O3-C4 180°; C2-O3-C4-C5 -180°; O3-C4-C5-C6 60°; C4-C5-C8-C9 66°; C9-C10-C11-O12 129°; C9 on C10 equatorial; C11 on C10 axial; C8 on C17 equatorial | 0.34
4: C1-C2-O3-C4 75°; C2-O3-C4-C5 174°; O3-C4-C5-C6 180°; C4-C5-C8-C9 -72°; C9-C10-C11-O12 -86°; C9 on C10 equatorial; C11 on C10 axial; C8 on C17 equatorial | 1.09
5: C1-C2-O3-C4 -69°; C2-O3-C4-C5 -160°; O3-C4-C5-C6 -178°; C4-C5-C8-C9 173°; C9-C10-C11-O12 -85°; C9 on C10 equatorial; C11 on C10 axial; C8 on C17 equatorial | 1.29

CCOCC(C)(C)[C@H]1C[C@@]2(C=O)CCCC[C@@H]12

1: C1-C2-O3-C4 -179°; C2-O3-C4-C5 -175°; O3-C4-C5-C6 -60°; C4-C5-C8-C9 66°; C9-C10-C11-O12 18° | 0.00
2: C1-C2-O3-C4 -179°; C2-O3-C4-C5 -179°; O3-C4-C5-C6 178°; C4-C5-C8-C9 -172°; C9-C10-C11-O12 18° | 0.07
3: C1-C2-O3-C4 179°; C2-O3-C4-C5 -179°; O3-C4-C5-C6 -65°; C4-C5-C8-C9 177°; C9-C10-C11-O12 -3° | 0.73
4: C1-C2-O3-C4 179°; C2-O3-C4-C5 -180°; O3-C4-C5-C6 57°; C4-C5-C8-C9 -176°; C9-C10-C11-O12 -103° | 1.31
5: C1-C2-O3-C4 177°; C2-O3-C4-C5 175°; O3-C4-C5-C6 158°; C4-C5-C8-C9 -61°; C9-C10-C11-O12 -105° | 2.20

CCOCC(C)(C)[C@H]1CCC[C@](OC)(SC)O1

1: C1-C2-O3-C4 180°; C2-O3-C4-C5 179°; O3-C4-C5-C6 -66°; C4-C5-C8-C9 54°; C11-C12-O13-C14 -55°; C5 on C8 equatorial; O13 on C12 equatorial; S15 on C12 axial | 0.00
2: C1-C2-O3-C4 78°; C2-O3-C4-C5 -177°; O3-C4-C5-C6 64°; C4-C5-C8-C9 -180°; C11-C12-O13-C14 171°; C5 on C8 equatorial; O13 on C12 equatorial; S15 on C12 axial | 0.62
3: C1-C2-O3-C4 180°; C2-O3-C4-C5 -179°; O3-C4-C5-C6 61°; C4-C5-C8-C9 173°; C11-C12-O13-C14 169° | 2.21
4: C1-C2-O3-C4 180°; C2-O3-C4-C5 -178°; O3-C4-C5-C6 -177°; C4-C5-C8-C9 -45°; C11-C12-O13-C14 74°; C5 on C8 equatorial; O13 on C12 equatorial; S15 on C12 axial | 2.24

CCOCC(C)(C)[C@H]1CCC[C@@](OC)(SC)O1

1: C1-C2-O3-C4 180°; C2-O3-C4-C5 -177°; O3-C4-C5-C6 62°; C4-C5-C8-C9 179°; C11-C12-O13-C14 -177°; C5 on C8 equatorial; O13 on C12 axial; S15 on C12 equatorial | 0.00
2: C1-C2-O3-C4 83°; C2-O3-C4-C5 -168°; O3-C4-C5-C6 -55°; C4-C5-C8-C9 -73°; C11-C12-O13-C14 -175°; C5 on C8 equatorial; O13 on C12 axial; S15 on C12 equatorial | 0.15
3: C1-C2-O3-C4 -178°; C2-O3-C4-C5 -180°; O3-C4-C5-C6 -60°; C4-C5-C8-C9 -65°; C11-C12-O13-C14 -173°; C5 on C8 equatorial; O13 on C12 axial; S15 on C12 equatorial | 0.41
4: C1-C2-O3-C4 74°; C2-O3-C4-C5 173°; O3-C4-C5-C6 58°; C4-C5-C8-C9 -65°; C11-C12-O13-C14 -176°; C5 on C8 equatorial; O13 on C12 axial; S15 on C12 equatorial | 0.74
5: C1-C2-O3-C4 180°; C2-O3-C4-C5 180°; O3-C4-C5-C6 60°; C4-C5-C8-C9 -64°; C11-C12-O13-C14 54°; C5 on C8 equatorial; O13 on C12 axial; S15 on C12 equatorial | 1.25

CCOCC(C)(C)Cc1nncc(CCO)n1

1: C1-C2-O3-C4 -71°; C2-O3-C4-C5 -167°; O3-C4-C5-C6 -50°; C4-C5-C8-C9 -51°; C5-C8-C9-N10 -85°; hydrogen bond O16-H···N17 2.06 Å | 0.00
2: C1-C2-O3-C4 176°; C2-O3-C4-C5 165°; O3-C4-C5-C6 167°; C4-C5-C8-C9 50°; C5-C8-C9-N10 -96° | 0.32
3: C1-C2-O3-C4 -177°; C2-O3-C4-C5 114°; O3-C4-C5-C6 -174°; C4-C5-C8-C9 -49°; C5-C8-C9-N10 102°; hydrogen bond O16-H···N17 2.07 Å | 0.76
4: C1-C2-O3-C4 79°; C2-O3-C4-C5 -179°; O3-C4-C5-C6 -59°; C4-C5-C8-C9 180°; C5-C8-C9-N10 -94°; hydrogen bond O16-H···N17 2.07 Å | 1.56
5: C1-C2-O3-C4 -179°; C2-O3-C4-C5 166°; O3-C4-C5-C6 180°; C4-C5-C8-C9 -63°; C5-C8-C9-N10 -97° | 2.09

CCOCC(C)(C)N1CN(C(=O)O)[C@H](C#N)C[C@H]1C(N)=O

1: C1-C2-O3-C4 -176°; C2-O3-C4-C5 -176°; O3-C4-C5-C6 62°; C4-C5-N8-C9 -71°; C9-N10-C11-O12 3°; hydrogen bond N20-H···O3 2.02 Å | 0.00
2: C1-C2-O3-C4 -179°; C2-O3-C4-C5 -178°; O3-C4-C5-C6 -164°; C4-C5-N8-C9 -48°; C9-N10-C11-O12 -4° | 1.30
3: C1-C2-O3-C4 -180°; C2-O3-C4-C5 178°; O3-C4-C5-C6 -167°; C4-C5-N8-C9 164°; C9-N10-C11-O12 12°; hydrogen bond N20-H···O3 1.93 Å | 3.52
4: C1-C2-O3-C4 79°; C2-O3-C4-C5 -176°; O3-C4-C5-C6 -54°; C4-C5-N8-C9 -48°; C9-N10-C11-O12 172° | 4.34
5: C1-C2-O3-C4 81°; C2-O3-C4-C5 -164°; O3-C4-C5-C6 -57°; C4-C5-N8-C9 -64°; C9-N10-C11-O12 -4° | 4.77